Bond dissociation enthalpies (calculated, gas phase, 298.15 K, some bonds left out, from a machine-learned potential, ±0.4 kcal/mol):

CC#CC1CCC(C#N)C1=O:

bond	radicals formed	bond dissociation enthalpy (kcal/mol)
C-H	CC#C[C]1CCC(C#N)C1=O + [H] (hydrogen atom)	79.6
C-H	CC#CC1CC[C](C#N)C1=O + [H] (hydrogen atom)	85.7
C-H	[CH2]C#CC1CCC(C#N)C1=O + [H] (hydrogen atom)	91.6
C-H	CC#CC1C[CH]C(C#N)C1=O + [H] (hydrogen atom)	100.4
C-H	CC#CC1[CH]CC(C#N)C1=O + [H] (hydrogen atom)	100.8
C-C	CC#CC1CC[CH]C1=O + [C]#N	108.8
C-C	[C]#CC + N#CC1CC[CH]C1=O	113.8
C-C	[CH3] (methyl radical) + [C]#CC1CCC(C#N)C1=O	126.8

NCC(N)=S:

bond	radicals formed	bond dissociation enthalpy (kcal/mol)
C-N	[NH2] (amino radical) + [CH2]C(N)=S	79.1
C-H	N[CH]C(N)=S + [H] (hydrogen atom)	80.2
C-C	[CH2]N + N[C]=S	80.7
N-H	[NH]C(=S)CN + [H] (hydrogen atom)	97.1
N-H	[NH]CC(N)=S + [H] (hydrogen atom)	99.7
C-N	NC[C]=S + [NH2] (amino radical)	100.2

CC(O)CP(C)(C)=O:

bond	radicals formed	bond dissociation enthalpy (kcal/mol)
C-C	[CH3] (methyl radical) + CP(C)(=O)C[CH]O	85.0
C-P	CC(O)C[P](C)=O + [CH3] (methyl radical)	87.3
C-P	[CH2]C(C)O + C[P](C)=O	89.5
C-C	C[CH]O + [CH2]P(C)(C)=O	90.4
C-H	C[C](O)CP(C)(C)=O + [H] (hydrogen atom)	91.7
C-O	C[CH]CP(C)(C)=O + [OH] (hydroxyl radical)	97.7
C-H	CC(O)[CH]P(C)(C)=O + [H] (hydrogen atom)	99.8
C-H	[CH2]C(O)CP(C)(C)=O + [H] (hydrogen atom)	102.9
C-H	[CH2]P(C)(=O)CC(C)O + [H] (hydrogen atom)	103.0
O-H	CC([O])CP(C)(C)=O + [H] (hydrogen atom)	109.6

Fc1cnoc1S:

bond	radicals formed	bond dissociation enthalpy (kcal/mol)
S-H	Fc1cnoc1[S] + [H] (hydrogen atom)	76.2
C-S	Fc1[c]onc1 + [SH] (sulfanyl radical)	94.6
C-H	Fc1[c]noc1S + [H] (hydrogen atom)	118.1